# Computed deprotonation enthalpies (gas phase, 298.15 K, from a machine-learned potential, ±2 kJ/mol)

## CN(C)C1CC1=O

ion formed: atom; deprotonation enthalpy (kJ/mol)
- CN(C)C1[CH-]C1=O: C; 1513
- CN(C)[C-]1CC1=O: C; 1540

## C=CC([SiH3])NC=CC#N

- C=CC([SiH3])[N-]C=CC#N: N; 1427

## CC(C)(C)c1ccc(C(=O)O)nc1

- CC(C)(C)c1ccc(C(=O)[O-])nc1: O; 1448

## Sc1cccc(C2CC2)c1-c1ccccc1

- [S-]c1cccc(C2CC2)c1-c1ccccc1: S; 1419

## CCc1cc2ccc(CO)cc2o1

- CCc1cc2ccc(C[O-])cc2o1: O; 1547

## CCCC=NO

- CCCC=N[O-]: O; 1523